**Calculated binding of pairs of molecules (gas phase, best geometry found, against the relaxed molecules far apart, ±0.4 kJ/mol)**

| pair | binding energy (kJ/mol) |
| --- | --- |
| CO[C@@H](C)N=O with ethane, CC | 8 |
| ethylene, C=C with aniline, Nc1ccccc1 | 11 |
| CO[SiH2]P(C)C with furan, c1ccoc1 | 15 |
| C=CC(=C)C=O with 2-pyridone, O=c1cccc[nH]1 | 28 |
| bromomethane, CBr with 2-pyridone, O=c1cccc[nH]1 | 30 |
| C=C(O)CSC with pyrrole, c1cc[nH]c1 | 30 |

21
CO[C@@H](C)N=O and CC, binding energy 8 kJ/mol
C 0.587 0.884 1.632
O -0.611 0.164 1.391
C -1.460 0.776 0.491
C -2.492 -0.218 0.010
N -2.236 1.945 1.047
O -2.051 2.137 2.221
H 0.392 1.830 2.135
H 1.115 1.070 0.693
H 1.203 0.259 2.270
H -0.912 1.219 -0.352
H -3.216 0.269 -0.639
H -3.010 -0.639 0.870
H -1.999 -1.019 -0.533
C 2.589 -1.068 -1.296
C 1.083 -1.101 -1.513
H 2.928 -1.956 -0.766
H 3.126 -1.021 -2.242
H 2.885 -0.201 -0.706
H 0.740 -0.209 -2.038
H 0.550 -1.158 -0.565
H 0.791 -1.964 -2.111

20
C=C and Nc1ccccc1, binding energy 11 kJ/mol
C 1.017 1.427 2.371
C 2.255 0.941 2.435
H 0.542 1.642 1.423
H 0.445 1.624 3.267
H 2.730 0.727 3.382
H 2.833 0.750 1.541
N -0.166 -1.557 0.966
C -0.489 -0.925 -0.236
C -1.746 -1.096 -0.820
C -2.039 -0.512 -2.046
C -1.089 0.255 -2.711
C 0.165 0.426 -2.133
C 0.466 -0.159 -0.910
H 0.505 -1.054 1.525
H -0.967 -1.822 1.515
H -2.493 -1.692 -0.311
H -3.018 -0.658 -2.481
H -1.319 0.708 -3.664
H 0.918 1.014 -2.638
H 1.450 -0.037 -0.475